Bonds broken and formed, calculated (gas phase, 298.15 K, bond dissociation enthalpies in kcal/mol, from a machine-learned potential, ±0.5 kcal/mol)

CCC(Br)OC(F)(F)F + S (hydrogen sulfide) -> FC(F)(F)OC(Br)CCS + [H][H] (hydrogen); broken C-H in CCC(Br)OC(F)(F)F 102.1, S-H in S (hydrogen sulfide) 90.9; formed C-S in FC(F)(F)OC(Br)CCS 75.1, H-H in [H][H] (hydrogen) 104.1; ΔH 193.0 - 179.2 = 13.8 kcal/mol

CCCC(Br)CCO + ClCl (chlorine) -> OCCCl + CCCC(Cl)Br; broken C-C in CCCC(Br)CCO 89.5, Cl-Cl in ClCl (chlorine) 57.8; formed C-Cl in OCCCl 86.0, C-Cl in CCCC(Cl)Br 80.4; ΔH 147.3 - 166.4 = -19.1 kcal/mol

CCCC(Br)N(C)C + CCl (chloromethane) -> CC (ethane) + CN(C)C(Br)CCCl; broken C-C in CCCC(Br)N(C)C 89.7, C-Cl in CCl (chloromethane) 83.6; formed C-C in CC (ethane) 90.0, C-Cl in CN(C)C(Br)CCCl 85.1; ΔH 173.3 - 175.1 = -1.8 kcal/mol

CCCC(C)Br + CCl (chloromethane) -> CCC(C)C(C)Br + Cl (hydrogen chloride); broken C-H in CCCC(C)Br 96.2, C-Cl in CCl (chloromethane) 83.6; formed C-C in CCC(C)C(C)Br 84.9, H-Cl in Cl (hydrogen chloride) 103.0; ΔH 179.8 - 187.9 = -8.1 kcal/mol

CN(C)C(Br)CC(C)(C)C + Cl (hydrogen chloride) -> CCl (chloromethane) + CC(C)CC(Br)N(C)C; broken C-C in CN(C)C(Br)CC(C)(C)C 85.6, Cl-H in Cl (hydrogen chloride) 103.0; formed C-Cl in CCl (chloromethane) 83.6, C-H in CC(C)CC(Br)N(C)C 96.1; ΔH 188.6 - 179.7 = 8.9 kcal/mol